Electron affinities of radicals, calculated (gas phase, 298.15 K, ±0.5 kcal/mol)

{"radical": "N[N]C1CC(CO)CCCC1Br", "anion": "N[N-]C1CC(CO)CCCC1Br", "electron_affinity_kcal_per_mol": 20.1}
{"radical": "NNC1CC(C[O])CCCC1Br", "anion": "NNC1CC(C[O-])CCCC1Br", "electron_affinity_kcal_per_mol": 56.5}
{"radical": "[CH2]C(=O)CSCN", "anion": "[CH2-]C(=O)CSCN", "electron_affinity_kcal_per_mol": 54.1}
{"radical": "CC(=O)[CH]SCN", "anion": "CC(=O)[CH-]SCN", "electron_affinity_kcal_per_mol": 48.1}